## Bond strengths of C=CC1CC1Cl (computed, isolated molecules, 298.15 K, ±0.4 kcal/mol)

bond	radicals formed	bond dissociation enthalpy (kcal/mol)
C-H	[CH]=CC1CC1Cl + [H] (hydrogen atom)	112.0
C-C	[CH]=C (vinyl radical) + ClC1[CH]C1	109.2
C-H	C=CC1[CH]C1Cl + [H] (hydrogen atom)	108.9
C-H	C=[C]C1CC1Cl + [H] (hydrogen atom)	107.2
C-H	C=CC1C[C]1Cl + [H] (hydrogen atom)	105.3
C-H	C=C[C]1CC1Cl + [H] (hydrogen atom)	95.1
C-Cl	C=CC1[CH]C1 + [Cl] (chlorine atom)	90.6